## Computed conformers of C=CCCOC(=O)Cc1ccc(F)cc1 (isolated molecules, atoms numbered as in the SMILES, hydrogens last, from a machine-learned potential, ±0.4 kJ/mol)

conformer: shape, ΔE (kJ/mol)
1: C1-C2-C3-C4 -116°; C2-C3-C4-O5 59°; C3-C4-O5-C6 77°; C4-O5-C6-O7 6°; O5-C6-C8-C9 85°, 0.0
2: C1-C2-C3-C4 113°; C2-C3-C4-O5 -60°; C3-C4-O5-C6 -77°; C4-O5-C6-O7 -5°; O5-C6-C8-C9 -80°, 0.3
3: C1-C2-C3-C4 115°; C2-C3-C4-O5 179°; C3-C4-O5-C6 -82°; C4-O5-C6-O7 -5°; O5-C6-C8-C9 -85°, 4.4
4: C1-C2-C3-C4 -122°; C2-C3-C4-O5 63°; C3-C4-O5-C6 -172°; C4-O5-C6-O7 -4°; O5-C6-C8-C9 -78°, 4.4
5: C1-C2-C3-C4 -112°; C2-C3-C4-O5 -173°; C3-C4-O5-C6 -80°; C4-O5-C6-O7 -4°; O5-C6-C8-C9 -84°, 4.9